Tautomeric equilibria (calculated, isolated molecules, 298.15 K, machine-learned potential, ±0.02 eV)

tautomer A                 tautomer B                 ΔH (A to B) (eV)  ΔG (A to B) (eV)  B at equilibrium (%)
COc1nc(C(N)=O)co1          COc1nc(C(=N)O)co1          0.523             0.544             <1
COc1nc(O)co1               COC1=NC(=O)CO1             -0.573            -0.569            >99
CS(=O)(=O)c1coc(N)n1       CS(=O)(=O)c1coc(=N)[nH]1   0.472             0.473             <1
CS(=O)(=O)c1coc(S)n1       CS(=O)(=O)c1coc(=S)[nH]1   -0.001            0.014             37
CS(=O)(=O)c1nc(C(N)=O)co1  CS(=O)(=O)c1nc(C(=N)O)co1  0.525             0.543             <1